Electron affinities of radicals (computed, isolated molecules, 298.15 K, ±0.02 eV)

radical,anion,electron affinity (eV)
[CH2]C(=O)N(C)CCCl,[CH2-]C(=O)N(C)CCCl,1.815